## Vibrations (computed, isolated molecules, harmonic)

### Br[C@H](Cc1ccccc1)CC1CC1, C12H15Br

Vibrational wavenumbers, cm⁻¹: 30, 40, 55, 71, 104, 133, 179, 234, 269, 341, 353, 411, 417, 452, 518, 547, 628, 654, 713, 765, 782, 810, 830, 842, 860, 883, 912, 933, 945, 988, 1004, 1006, 1019, 1042, 1050, 1051, 1077, 1095, 1108, 1138, 1156, 1172, 1190, 1199, 1204, 1218, 1230, 1233, 1299, 1313, 1331, 1346, 1364, 1384, 1432, 1472, 1479, 1487, 1492, 1519, 1532, 1632, 1653, 3018, 3051, 3066, 3094, 3110, 3138, 3146, 3167, 3172, 3175, 3187, 3196, 3208, 3227, 3240
Zero-point energy: 627.0 kJ/mol
Entropy at 298.15 K (vibrations below 60 cm^-1 counted as 60): 481.0 J/(mol K)
Rotational constants (GHz): 0.796, 0.342, 0.270

### CP(C)c1ccc(-c2ccc(Cl)cc2)[nH]1, C12H13ClNP

Vibrational wavenumbers, cm⁻¹: 18, 38, 57, 75, 107, 153, 176, 199, 204, 224, 268, 279, 297, 338, 366, 414, 449, 462, 518, 532, 554, 638, 650, 685, 694, 726, 726, 747, 790, 831, 837, 845, 868, 891, 918, 939, 962, 969, 976, 981, 1032, 1062, 1084, 1122, 1124, 1187, 1199, 1258, 1292, 1317, 1322, 1329, 1332, 1386, 1430, 1460, 1464, 1467, 1476, 1477, 1482, 1530, 1598, 1618, 1652, 3030, 3032, 3118, 3119, 3133, 3133, 3180, 3193, 3212, 3214, 3237, 3252, 3651
Zero-point energy: 577.8 kJ/mol
Entropy at 298.15 K (vibrations below 60 cm^-1 counted as 60): 515.4 J/(mol K)
Rotational constants (GHz): 1.763, 0.162, 0.155

### 2-dimethoxyphosphorylpyridine (COP(=O)(OC)c1ccccn1), C7H10NO3P

Vibrational wavenumbers, cm⁻¹: 30, 58, 70, 101, 114, 132, 159, 182, 244, 279, 305, 338, 401, 428, 474, 524, 538, 626, 728, 760, 784, 814, 861, 931, 989, 1008, 1024, 1065, 1101, 1108, 1114, 1165, 1185, 1191, 1195, 1218, 1218, 1271, 1307, 1323, 1459, 1484, 1487, 1493, 1507, 1511, 1515, 1520, 1612, 1626, 3047, 3065, 3130, 3155, 3166, 3170, 3175, 3194, 3210, 3217
Zero-point energy: 449.2 kJ/mol
Entropy at 298.15 K (vibrations below 60 cm^-1 counted as 60): 469.3 J/(mol K)
Rotational constants (GHz): 1.339, 0.633, 0.588

### C1CS[C@H]2C[C@H]3CC[C@@H]3C[C@@H]2CS1, C11H18S2

Vibrational wavenumbers, cm⁻¹: 76, 86, 157, 173, 223, 226, 259, 276, 309, 325, 334, 360, 419, 450, 458, 511, 569, 644, 659, 692, 717, 764, 785, 823, 828, 869, 877, 915, 934, 946, 955, 968, 1014, 1030, 1032, 1064, 1091, 1104, 1111, 1145, 1156, 1164, 1175, 1209, 1216, 1230, 1240, 1246, 1252, 1262, 1275, 1287, 1299, 1307, 1316, 1320, 1330, 1336, 1360, 1375, 1414, 1429, 1452, 1456, 1460, 1489, 1496, 1498, 1510, 2990, 2996, 3003, 3018, 3028, 3038, 3043, 3046, 3055, 3060, 3062, 3068, 3089, 3091, 3103, 3111, 3120, 3131
Zero-point energy: 716.5 kJ/mol
Entropy at 298.15 K (vibrations below 60 cm^-1 counted as 60): 446.6 J/(mol K)
Rotational constants (GHz): 1.195, 0.416, 0.343